Geometry, calculated (isolated molecules, Å, at the energy minimum)

24
C9H11N3O
N 0.077 -0.457 -0.347
H -0.444 3.217 0.383
C 0.969 0.951 -3.643
N -0.125 1.800 -1.071
C -0.296 1.270 1.262
C -0.183 -1.071 3.192
C 0.241 0.045 -2.679
C -0.505 0.767 -3.777
H -0.378 -3.233 3.245
H 1.311 1.891 -3.238
H 0.383 -1.019 -2.782
N -0.058 -1.117 1.821
H -1.131 1.585 -3.458
C -0.297 2.160 0.202
C -0.097 -0.064 0.916
C 0.054 0.493 -1.286
H 0.101 -2.008 1.382
H -0.558 -2.395 4.804
H -0.437 1.576 2.283
O -0.380 -0.048 3.811
H 1.615 0.477 -4.365
H 1.038 -2.572 4.071
H -0.879 0.165 -4.590
C -0.020 -2.412 3.863
SMILES: CC(=O)Nc1ccnc(C2CC2)n1

17
C6H6FN3O
C 0.266 0.213 -0.557
H -1.437 -2.852 1.206
N 1.607 1.979 -2.152
H 0.655 1.588 1.065
N -0.438 -0.765 0.125
H -2.631 -1.715 1.847
H -1.320 -2.274 2.884
C 0.778 1.376 0.019
C 1.444 2.225 -0.846
C -1.580 -2.000 1.867
H -0.735 -1.525 -0.463
H 1.869 3.150 -0.482
O -0.417 0.051 2.255
C 1.071 0.847 -2.548
C -0.752 -0.806 1.468
N 0.413 -0.059 -1.857
F 1.209 0.569 -3.832
SMILES: CC(=O)Nc1ccnc(F)n1

23
C7H9N3O3S
N 0.270 -2.055 0.678
S -0.403 -2.397 -1.897
H -1.135 4.512 0.094
O 0.638 -2.131 -2.842
C 0.100 0.666 0.414
H 0.774 -4.216 -0.967
C -0.083 4.418 0.362
H 0.663 0.759 2.501
C 0.524 -1.250 1.723
O 0.482 2.941 2.165
C 0.456 0.127 1.656
H 0.792 -1.740 2.649
H -0.967 -4.244 -0.547
H 0.508 4.527 -0.546
H -0.440 -4.661 -2.206
C 0.163 3.079 1.005
H 0.180 5.196 1.069
N -0.155 -0.112 -0.639
N -0.021 2.014 0.142
H -0.286 2.206 -0.811
C -0.052 -1.414 -0.431
C -0.237 -4.055 -1.326
O -1.771 -2.168 -2.245
SMILES: CC(=O)Nc1ccnc(S(C)(=O)=O)n1

17
C6H6FN3O
H -2.585 -1.916 -1.834
F 1.046 0.493 -2.814
N -1.586 -1.101 -0.239
H 1.283 2.004 0.902
C -1.736 -1.311 -1.545
C -0.875 -0.800 -2.503
C 0.163 -0.046 -1.986
N -0.413 -0.159 1.467
C 0.512 0.531 2.251
H -0.995 -0.967 -3.560
N 0.361 0.193 -0.715
H 2.261 0.565 1.018
C 1.650 1.253 1.597
O 0.349 0.511 3.452
C -0.535 -0.353 0.112
H -1.135 -0.609 2.010
H 2.234 1.712 2.387
SMILES: CC(=O)Nc1nccc(F)n1

18
C6H7N3OS
N -0.963 1.160 0.212
C 0.130 0.344 0.014
C -2.828 -0.506 0.268
H -2.558 -0.958 -0.683
H 3.394 2.342 -0.156
C 2.381 0.302 -0.237
C 1.097 -1.668 -0.282
C -2.325 0.903 0.347
H 0.977 -2.740 -0.370
H -3.905 -0.468 0.388
S 3.924 1.126 -0.327
H -0.737 2.140 0.282
H -2.373 -1.119 1.042
O -3.058 1.853 0.525
C 2.345 -1.090 -0.365
N 1.287 1.025 -0.050
H 3.239 -1.674 -0.517
N -0.029 -0.970 -0.092
SMILES: CC(=O)Nc1nccc(S)n1